A relaxed molecule: calculated positions (Å); atoms in the order of the SMILES, hydrogens last

## CP(C)[C@H]1CC[C@H](CCl)C1=O

Bonds of each atom but hydrogen, with their lengths:
C1: P2 1.832, H12 1.090, H13 1.090, H14 1.089
P2: C1 1.832, C3 1.840, C4 1.861
C3: P2 1.840, H15 1.090, H16 1.091, H17 1.089
C4: P2 1.861, C5 1.538, C10 1.516, H18 1.093
C5: C4 1.538, C6 1.534, H19 1.087, H20 1.093
C6: C5 1.534, C7 1.526, H21 1.087, H22 1.094
C7: C6 1.526, C8 1.506, C10 1.525, H23 1.096
C8: C7 1.506, Cl9 1.789, H24 1.087, H25 1.085
Cl9: C8 1.789
C10: C4 1.516, C7 1.525, O11 1.210
O11: C10 1.210

Angles: C1–P2–C3 99°, C1–P2–C4 101°, C3–P2–C4 101°, P2–C4–C5 112°, P2–C4–C10 115°, C5–C4–C10 105°, C4–C5–C6 105°, C5–C6–C7 103°, C6–C7–C8 117°, C6–C7–C10 102°, C8–C7–C10 111°, C7–C8–Cl9 111°, C4–C10–C7 109°, C4–C10–O11 126°, C7–C10–O11 125°

C7 [C@H]: H23, C8, C10 anticlockwise seen from C6

Positions:
C1 -3.140 0.025 0.543
P2 -2.040 0.638 -0.788
C3 -1.278 2.064 0.090
C4 -0.651 -0.598 -0.702
C5 0.407 -0.348 -1.790
C6 1.750 -0.690 -1.133
C7 1.574 -0.210 0.305
C8 2.513 -0.776 1.338
Cl9 4.196 -0.256 1.027
C10 0.126 -0.587 0.600
O11 -0.305 -0.865 1.696
H12 -3.931 0.759 0.699
H13 -3.607 -0.908 0.227
H14 -2.604 -0.141 1.476
H15 -0.425 2.443 -0.473
H16 -0.964 1.814 1.105
H17 -2.016 2.863 0.142
H18 -1.120 -1.580 -0.806
H19 0.216 -0.926 -2.690
H20 0.405 0.706 -2.081
H21 2.601 -0.233 -1.632
H22 1.906 -1.773 -1.131
H23 1.626 0.885 0.326
H24 2.510 -1.863 1.316
H25 2.250 -0.441 2.336